Conformers (computed, isolated molecules, atoms numbered as in the SMILES, hydrogens last, ±0.1 kcal/mol):

CO[C@H]1CCCC[C@H]1Cc1ccccc1:

conformer: shape, ΔE (kcal/mol)
1: C1-O2-C3-C4 76°; C7-C8-C9-C10 -179°; C8-C9-C10-C11 75°; O2 on C3 axial; C9 on C8 equatorial, 0.00
2: C1-O2-C3-C4 71°; C7-C8-C9-C10 -64°; C8-C9-C10-C11 -75°; O2 on C3 axial; C9 on C8 equatorial, 1.09
3: C1-O2-C3-C4 169°; C7-C8-C9-C10 -64°; C8-C9-C10-C11 -73°; O2 on C3 equatorial; C9 on C8 axial, 1.81
4: C1-O2-C3-C4 75°; C7-C8-C9-C10 -63°; C8-C9-C10-C11 -71°; O2 on C3 equatorial; C9 on C8 axial, 2.22

O=CC(=O)/C=C/[C@H](O)c1ccc(F)cc1:

1: O1-C2-C3-O4 -178°; C2-C3-C5-C6 -180°; C5-C6-C7-O8 4°; C6-C7-O8-H20 -173°; C6-C7-C9-C10 -111°, 0.00
2: O1-C2-C3-O4 177°; C2-C3-C5-C6 0°; C5-C6-C7-O8 3°; C6-C7-O8-H20 -173°; C6-C7-C9-C10 -111°, 0.69
3: O1-C2-C3-O4 180°; C2-C3-C5-C6 179°; C5-C6-C7-O8 -124°; C6-C7-O8-H20 56°; C6-C7-C9-C10 90°, 0.95
4: O1-C2-C3-O4 179°; C2-C3-C5-C6 -178°; C5-C6-C7-O8 8°; C6-C7-O8-H20 59°; C6-C7-C9-C10 -82°, 1.03
5: O1-C2-C3-O4 168°; C2-C3-C5-C6 -5°; C5-C6-C7-O8 -124°; C6-C7-O8-H20 56°; C6-C7-C9-C10 -83°, 1.69

O=CC(=O)/C=C\[C@H](O)c1ccc(F)cc1:

1: O1-C2-C3-O4 -177°; C2-C3-C5-C6 169°; C5-C6-C7-O8 -145°; C6-C7-O8-H20 -176°; C6-C7-C9-C10 -104°, 0.00
2: O1-C2-C3-O4 -177°; C2-C3-C5-C6 171°; C5-C6-C7-O8 -148°; C6-C7-O8-H20 -175°; C6-C7-C9-C10 -108°, 0.02
3: O1-C2-C3-O4 175°; C2-C3-C5-C6 -163°; C5-C6-C7-O8 -74°; C6-C7-O8-H20 73°; C6-C7-C9-C10 114°; hydrogen bond O8-H···O4 2.03 Å, 0.14
4: O1-C2-C3-O4 -178°; C2-C3-C5-C6 169°; C5-C6-C7-O8 -139°; C6-C7-O8-H20 67°; C6-C7-C9-C10 -93°, 0.73

C=C[C@H](COC(F)(F)F)C(=O)O:

1: C1-C2-C3-C4 -117°; C2-C3-C4-O5 178°; C3-C4-O5-C6 173°; C4-O5-C6-F7 59°; C2-C3-C10-O11 72°, 0.00
2: C1-C2-C3-C4 -123°; C2-C3-C4-O5 66°; C3-C4-O5-C6 179°; C4-O5-C6-F7 179°; C2-C3-C10-O11 97°, 0.77
3: C1-C2-C3-C4 10°; C2-C3-C4-O5 171°; C3-C4-O5-C6 175°; C4-O5-C6-F7 -60°; C2-C3-C10-O11 98°, 0.79
4: C1-C2-C3-C4 -109°; C2-C3-C4-O5 -65°; C3-C4-O5-C6 -179°; C4-O5-C6-F7 -59°; C2-C3-C10-O11 0°, 0.91
5: C1-C2-C3-C4 111°; C2-C3-C4-O5 62°; C3-C4-O5-C6 -175°; C4-O5-C6-F7 61°; C2-C3-C10-O11 97°, 1.13

Cc1ccc(C[C@H](O)[C@H](O)c2ccccc2)cc1:

1: C4-C5-C6-C7 -81°; C5-C6-C7-O8 -58°; C6-C7-O8-H27 46°; C6-C7-C9-O10 63°; C7-C9-O10-H29 48°; hydrogen bond O10-H···O8 2.21 Å, 0.00
2: C4-C5-C6-C7 -113°; C5-C6-C7-O8 -177°; C6-C7-O8-H27 -173°; C6-C7-C9-O10 173°; C7-C9-O10-H29 -168°; hydrogen bond O8-H···O10 2.16 Å, 1.46
3: C4-C5-C6-C7 -75°; C5-C6-C7-O8 66°; C6-C7-O8-H27 -92°; C6-C7-C9-O10 76°; C7-C9-O10-H29 -66°; hydrogen bond O8-H···O10 2.13 Å, 1.56
4: C4-C5-C6-C7 -81°; C5-C6-C7-O8 65°; C6-C7-O8-H27 -179°; C6-C7-C9-O10 -61°; C7-C9-O10-H29 -175°, 1.92
5: C4-C5-C6-C7 -83°; C5-C6-C7-O8 -61°; C6-C7-O8-H27 58°; C6-C7-C9-O10 178°; C7-C9-O10-H29 -40°; hydrogen bond O10-H···O8 2.14 Å, 2.11

N[C@H]1CCCc2nnc(/C=N/[C@@H]3C[C@H]4SCC[C@H]4O3)nc21:

1: H22-N1-C2-C3 -65°; N8-C9-C10-N11 177°; C10-N11-C12-C13 119°, 0.00
2: H22-N1-C2-C3 179°; N8-C9-C10-N11 3°; C10-N11-C12-C13 119°, 1.45
3: H22-N1-C2-C3 180°; N8-C9-C10-N11 -8°; C10-N11-C12-C13 119°, 1.49
4: H22-N1-C2-C3 -64°; N8-C9-C10-N11 177°; C10-N11-C12-C13 -116°, 1.88
5: H22-N1-C2-C3 180°; N8-C9-C10-N11 2°; C10-N11-C12-C13 -120°, 2.56